Calculated conformers (isolated molecules, atoms numbered as in the SMILES, hydrogens last, ±0.4 kJ/mol)

C#Cc1cccc(S(=O)(=O)NCOC(C)=O)c1

{"conformer": "1", "shape": "C6-C7-S8-O9 -167°; C7-S8-N11-C12 73°; S8-N11-C12-O13 -70°; N11-C12-O13-C14 -65°; C12-O13-C14-C15 176°", "delta_e_kj_per_mol": 0.00}
{"conformer": "2", "shape": "C6-C7-S8-O9 -10°; C7-S8-N11-C12 -71°; S8-N11-C12-O13 70°; N11-C12-O13-C14 65°; C12-O13-C14-C15 -176°", "delta_e_kj_per_mol": 0.54}
{"conformer": "3", "shape": "C6-C7-S8-O9 -12°; C7-S8-N11-C12 -63°; S8-N11-C12-O13 87°; N11-C12-O13-C14 -125°; C12-O13-C14-C15 174°", "delta_e_kj_per_mol": 12.39}
{"conformer": "4", "shape": "C6-C7-S8-O9 -166°; C7-S8-N11-C12 -148°; S8-N11-C12-O13 -64°; N11-C12-O13-C14 -65°; C12-O13-C14-C15 175°; hydrogen bond N11-H···O16 2.29 Å", "delta_e_kj_per_mol": 12.95}
{"conformer": "5", "shape": "C6-C7-S8-O9 158°; C7-S8-N11-C12 -70°; S8-N11-C12-O13 80°; N11-C12-O13-C14 -166°; C12-O13-C14-C15 175°", "delta_e_kj_per_mol": 13.56}

O=C(O)c1cccc(C(=O)Oc2ccc(CO)cc2)n1

{"conformer": "1", "shape": "O1-C2-O3-H21 -180°; O1-C2-C4-C5 -1°; C7-C8-C9-O10 -2°; C8-C9-O11-C12 -179°; C9-O11-C12-C13 -65°; hydrogen bond O3-H···N20 1.99 Å", "delta_e_kj_per_mol": 0.00}
{"conformer": "2", "shape": "O1-C2-O3-H21 180°; O1-C2-C4-C5 0°; C7-C8-C9-O10 2°; C8-C9-O11-C12 -180°; C9-O11-C12-C13 -55°; hydrogen bond O3-H···N20 1.98 Å", "delta_e_kj_per_mol": 0.13}
{"conformer": "3", "shape": "O1-C2-O3-H21 180°; O1-C2-C4-C5 0°; C7-C8-C9-O10 0°; C8-C9-O11-C12 179°; C9-O11-C12-C13 -126°; hydrogen bond O3-H···N20 1.98 Å", "delta_e_kj_per_mol": 3.07}
{"conformer": "4", "shape": "O1-C2-O3-H21 180°; O1-C2-C4-C5 0°; C7-C8-C9-O10 -178°; C8-C9-O11-C12 -180°; C9-O11-C12-C13 66°; hydrogen bond O3-H···N20 1.99 Å", "delta_e_kj_per_mol": 3.36}
{"conformer": "5", "shape": "O1-C2-O3-H21 180°; O1-C2-C4-C5 0°; C7-C8-C9-O10 -2°; C8-C9-O11-C12 179°; C9-O11-C12-C13 -84°; hydrogen bond O3-H···N20 1.98 Å", "delta_e_kj_per_mol": 3.52}

C[C@H](C[N+](=O)[O-])OC(=O)C[N+](=O)[O-]

{"conformer": "1", "shape": "C1-C2-C3-N4 -66°; C2-C3-N4-O5 -89°; C1-C2-O7-C8 -165°; C2-O7-C8-O9 7°; O7-C8-C10-N11 -167°", "delta_e_kj_per_mol": 0.00}
{"conformer": "2", "shape": "C1-C2-C3-N4 -179°; C2-C3-N4-O5 -43°; C1-C2-O7-C8 -83°; C2-O7-C8-O9 4°; O7-C8-C10-N11 -166°", "delta_e_kj_per_mol": 0.41}
{"conformer": "3", "shape": "C1-C2-C3-N4 -67°; C2-C3-N4-O5 -89°; C1-C2-O7-C8 -165°; C2-O7-C8-O9 2°; O7-C8-C10-N11 -48°", "delta_e_kj_per_mol": 0.69}
{"conformer": "4", "shape": "C1-C2-C3-N4 61°; C2-C3-N4-O5 -130°; C1-C2-O7-C8 -160°; C2-O7-C8-O9 -3°; O7-C8-C10-N11 176°", "delta_e_kj_per_mol": 5.41}

C[Si](C)(C)[C@H]1CCN(C(F)F)[C@H]2C[C@H]21

{"conformer": "1", "shape": "C1-Si2-C5-C6 59°; C7-N8-C9-F10 55°", "delta_e_kj_per_mol": 0.00}
{"conformer": "2", "shape": "C1-Si2-C5-C6 59°; C7-N8-C9-F10 -170°", "delta_e_kj_per_mol": 3.82}
{"conformer": "3", "shape": "C1-Si2-C5-C6 -61°; C7-N8-C9-F10 168°", "delta_e_kj_per_mol": 4.47}
{"conformer": "4", "shape": "C1-Si2-C5-C6 70°; C7-N8-C9-F10 71°", "delta_e_kj_per_mol": 13.98}
{"conformer": "5", "shape": "C1-Si2-C5-C6 -62°; C7-N8-C9-F10 55°", "delta_e_kj_per_mol": 16.92}

C[Si](C)(C)[C@H]1CCN(C(F)F)[C@H]2C[C@@H]21

{"conformer": "1", "shape": "C1-Si2-C5-C6 64°; C7-N8-C9-F10 -55°", "delta_e_kj_per_mol": 0.00}
{"conformer": "2", "shape": "C1-Si2-C5-C6 65°; C7-N8-C9-F10 176°", "delta_e_kj_per_mol": 4.00}
{"conformer": "3", "shape": "C1-Si2-C5-C6 -55°; C7-N8-C9-F10 60°", "delta_e_kj_per_mol": 10.44}
{"conformer": "4", "shape": "C1-Si2-C5-C6 -55°; C7-N8-C9-F10 -179°", "delta_e_kj_per_mol": 12.84}
{"conformer": "5", "shape": "C1-Si2-C5-C6 -175°; C7-N8-C9-F10 -170°", "delta_e_kj_per_mol": 13.18}

C[Si](C)(C)[C@H]1CCN(C(F)F)[C@@H]2C[C@@H]12

{"conformer": "1", "shape": "C1-Si2-C5-C6 -63°; C7-N8-C9-F10 57°", "delta_e_kj_per_mol": 0.00}
{"conformer": "2", "shape": "C1-Si2-C5-C6 -63°; C7-N8-C9-F10 178°", "delta_e_kj_per_mol": 13.78}